# Calculated tautomers (isolated molecules, 298.15 K, from a machine-learned potential, ±2 kJ/mol)

tautomer A	tautomer B	ΔH (A to B) (kJ/mol)	ΔG (A to B) (kJ/mol)
CC(=O)OCC(=O)NCC1CC1	C=C(O)OCC(O)=NCC1CC1	170	175
CC(=O)OCC(=O)NCC1CC1	CC(=O)OC=C(O)NCC1CC1	109	109
CC(=O)OCC(=O)NCC1CC1	C=C(O)OC=C(O)NCC1CC1	210	213
CC(=O)OCC(=O)NCC1CC1	CC(=O)OCC(O)=NCC1CC1	56	59
CC(=O)OCC(=O)NCCO	CC(=O)OCC(O)=NCCO	64	60
CC(=O)OCC(=O)NCCO	CC(=O)OC=C(O)NCCO	112	108
CC(=O)OCC(=O)NCCO	C=C(O)OCC(O)=NCCO	163	169
CC(=O)OCC(=O)NCCO	C=C(O)OCC(=O)NCCO	109	110